Computed positions (Å), relaxed molecules. Atoms in the order of the SMILES, hydrogens last

atom x y z
C1 1.241 -2.844 -1.505
C2 2.182 -2.284 -0.482
O3 3.250 -2.745 -0.201
O4 1.799 -1.153 0.191
N5 0.526 -0.660 -0.192
C6 0.268 0.391 0.478
C7 -1.020 1.114 0.264
C8 -0.741 2.536 -0.219
C9 -1.828 1.127 1.560
H10 1.034 -2.106 -2.276
H11 0.289 -3.097 -1.044
H12 1.706 -3.725 -1.930
H13 0.984 0.771 1.206
H14 -1.574 0.572 -0.503
H15 -1.675 3.072 -0.375
H16 -0.158 3.085 0.521
H17 -0.184 2.533 -1.156
H18 -2.042 0.118 1.905
H19 -1.282 1.649 2.348
H20 -2.773 1.647 1.409

Bonds of each atom but hydrogen, with their lengths:
C1: C2 1.499, H10 1.087, H11 1.088, H12 1.083
C2: C1 1.499, O3 1.197, O4 1.371
O3: C2 1.197
O4: C2 1.371, N5 1.418
N5: O4 1.418, C6 1.273
C6: N5 1.273, C7 1.492, H13 1.090
C7: C6 1.492, C8 1.527, C9 1.527, H14 1.090
C8: C7 1.527, H15 1.088, H16 1.090, H17 1.090
C9: C7 1.527, H18 1.088, H19 1.092, H20 1.089

Double bonds: C2=O3, N5=C6

SMILES: CC(=O)O/N=C/C(C)C

atom x y z
C1 0.083 -0.147 3.096
C2 1.015 -0.303 2.160
C3 0.738 -0.886 0.814
C4 0.988 0.089 -0.325
C5 0.005 1.258 -0.313
C6 0.278 2.264 -1.404
C7 1.196 2.167 -2.363
C8 -1.438 0.796 -0.408
C9 -2.332 1.159 0.515
C10 -1.806 -0.059 -1.585
O11 1.657 -2.005 0.640
C12 1.089 -3.156 0.286
F13 0.209 -3.605 1.190
F14 0.414 -3.064 -0.875
F15 2.033 -4.068 0.140
H16 0.316 0.296 4.052
H17 -0.939 -0.459 2.924
H18 2.039 0.009 2.336
H19 -0.285 -1.259 0.781
H20 0.920 -0.458 -1.267
H21 2.010 0.466 -0.243
H22 0.107 1.782 0.642
H23 -0.369 3.135 -1.380
H24 1.864 1.321 -2.442
H25 1.302 2.948 -3.101
H26 -2.046 1.770 1.360
H27 -3.367 0.855 0.445
H28 -2.879 -0.229 -1.619
H29 -1.310 -1.032 -1.540
H30 -1.495 0.414 -2.517

Bonds of each atom but hydrogen, with their lengths:
C1: C2 1.330, H16 1.079, H17 1.082
C2: C1 1.330, C3 1.493, H18 1.085
C3: C2 1.493, C4 1.520, O11 1.458, H19 1.089
C4: C3 1.520, C5 1.527, H20 1.091, H21 1.092
C5: C4 1.527, C6 1.509, C8 1.518, H22 1.094
C6: C5 1.509, C7 1.331, H23 1.085
C7: C6 1.331, H24 1.081, H25 1.080
C8: C5 1.518, C9 1.335, C10 1.501
C9: C8 1.335, H26 1.081, H27 1.081
C10: C8 1.501, H28 1.087, H29 1.093, H30 1.090
O11: C3 1.458, C12 1.331
C12: O11 1.331, F13 1.339, F14 1.346, F15 1.321
F13: C12 1.339
F14: C12 1.346
F15: C12 1.321

Double bonds: C1=C2, C6=C7, C8=C9

SMILES: C=C[C@@H](C[C@@H](C=C)C(=C)C)OC(F)(F)F

atom x y z
C1 -3.827 -1.971 -2.467
C2 -2.947 -1.292 -1.456
C3 -3.078 -1.566 -0.096
C4 -2.286 -0.915 0.843
C5 -1.339 0.021 0.440
C6 -0.468 0.732 1.453
O7 -0.507 2.140 1.296
C8 0.951 0.285 1.328
C9 1.970 1.095 1.040
C10 3.324 0.533 0.932
O11 3.663 -0.603 1.064
O12 4.214 1.563 0.642
C13 5.539 1.252 0.516
F14 5.762 0.407 -0.478
F15 6.040 0.740 1.629
F16 6.170 2.383 0.255
C17 -1.196 0.294 -0.920
C18 -1.994 -0.351 -1.852
H19 -4.771 -1.437 -2.577
H20 -4.057 -2.991 -2.163
H21 -3.349 -2.003 -3.443
H22 -3.808 -2.295 0.232
H23 -2.407 -1.137 1.896
H24 -0.818 0.453 2.455
H25 -1.427 2.399 1.212
H26 1.138 -0.773 1.474
H27 1.838 2.154 0.890
H28 -0.455 1.016 -1.240
H29 -1.873 -0.131 -2.905

Bonds of each atom but hydrogen, with their lengths:
C1: C2 1.503, H19 1.090, H20 1.089, H21 1.087
C2: C1 1.503, C3 1.393, C18 1.397
C3: C2 1.393, C4 1.390, H22 1.083
C4: C3 1.390, C5 1.391, H23 1.083
C5: C4 1.391, C6 1.513, C17 1.394
C6: C5 1.513, O7 1.417, C8 1.493, H24 1.097
O7: C6 1.417, H25 0.959
C8: C6 1.493, C9 1.333, H26 1.084
C9: C8 1.333, C10 1.470, H27 1.078
C10: C9 1.470, O11 1.193, O12 1.392
O11: C10 1.193
O12: C10 1.392, C13 1.367
C13: O12 1.367, F14 1.324, F15 1.324, F16 1.321
F14: C13 1.324
F15: C13 1.324
F16: C13 1.321
C17: C5 1.394, C18 1.386, H28 1.083
C18: C2 1.397, C17 1.386, H29 1.083

Double bonds: C8=C9, C10=O11
Aromatic bonds: C2:C3, C2:C18, C3:C4, C4:C5, C5:C17, C17:C18

SMILES: Cc1ccc([C@H](O)/C=C/C(=O)OC(F)(F)F)cc1

atom x y z
C1 0.248 -0.848 2.291
C2 0.626 -0.347 1.113
C3 1.713 -0.975 0.292
C4 -0.060 0.885 0.565
C5 0.959 1.854 -0.027
O6 1.753 2.525 0.562
O7 0.872 1.855 -1.380
C8 -0.122 0.922 -1.830
C9 -1.016 0.645 -0.621
Si10 -1.942 -0.990 -0.659
H11 -0.524 -0.376 2.884
H12 0.708 -1.742 2.689
H13 2.514 -0.259 0.098
H14 1.337 -1.316 -0.675
H15 2.136 -1.833 0.808
H16 -0.567 1.388 1.385
H17 0.394 0.033 -2.195
H18 -0.655 1.384 -2.657
H19 -1.773 1.434 -0.587
H20 -2.755 -1.133 0.563
H21 -2.835 -0.982 -1.837
H22 -1.008 -2.124 -0.782

Bonds of each atom but hydrogen, with their lengths:
C1: C2 1.335, H11 1.082, H12 1.081
C2: C1 1.335, C3 1.500, C4 1.513
C3: C2 1.500, H13 1.092, H14 1.092, H15 1.087
C4: C2 1.513, C5 1.526, C9 1.542, H16 1.087
C5: C4 1.526, O6 1.195, O7 1.356
O6: C5 1.195
O7: C5 1.356, C8 1.436
C8: O7 1.436, C9 1.529, H17 1.091, H18 1.087
C9: C4 1.542, C8 1.529, Si10 1.879, H19 1.094
Si10: C9 1.879, H20 1.475, H21 1.478, H22 1.474

Double bonds: C1=C2, C5=O6

SMILES: C=C(C)[C@H]1C(=O)OC[C@H]1[SiH3]